# Computed electron affinities of radicals (isolated molecules, 298.15 K, ±1.9 kJ/mol)

{"radical": "[CH2]C(=O)CC(F)=C=O", "anion": "[CH2-]C(=O)CC(F)=C=O", "electron_affinity_kj_per_mol": 213.3}
{"radical": "CC(=O)[CH]C(F)=C=O", "anion": "CC(=O)[CH-]C(F)=C=O", "electron_affinity_kj_per_mol": 224.1}